# Computed conformers (isolated molecules, atoms numbered as in the SMILES, hydrogens last, ±0.4 kJ/mol)

## COCN[C@@]1(C(F)(F)F)C[C@H](C)[C@@H](P(C)C)C[C@@]1(Br)C(C)=O

conformer	shape	ΔE (kJ/mol)
1	C1-O2-C3-N4 -179°; O2-C3-N4-C5 88°; C3-N4-C5-C6 -61°; N4-C5-C6-F7 -53°; C11-C13-P14-C15 -97°; N4 on C5 axial; C6 on C5 equatorial; C12 on C11 equatorial; P14 on C13 equatorial; Br19 on C18 axial; C20 on C18 equatorial; hydrogen bond N4-H···O22 2.09 Å	0.0
2	C1-O2-C3-N4 -178°; O2-C3-N4-C5 -113°; C3-N4-C5-C6 -78°; N4-C5-C6-F7 42°; C11-C13-P14-C15 27°; N4 on C5 axial; C6 on C5 equatorial; C12 on C11 equatorial; P14 on C13 equatorial; Br19 on C18 axial; C20 on C18 equatorial; hydrogen bond N4-H···O22 1.98 Å	4.2
3	C1-O2-C3-N4 -72°; O2-C3-N4-C5 172°; C3-N4-C5-C6 39°; N4-C5-C6-F7 171°; C11-C13-P14-C15 164°; N4 on C5 axial; C6 on C5 equatorial; C12 on C11 equatorial; P14 on C13 equatorial; Br19 on C18 axial; C20 on C18 equatorial	5.5
4	C1-O2-C3-N4 70°; O2-C3-N4-C5 -151°; C3-N4-C5-C6 78°; N4-C5-C6-F7 -58°; C11-C13-P14-C15 -96°; N4 on C5 axial; C6 on C5 equatorial; C12 on C11 equatorial; P14 on C13 equatorial; Br19 on C18 axial; C20 on C18 equatorial	12.2
5	C1-O2-C3-N4 -180°; O2-C3-N4-C5 75°; C3-N4-C5-C6 -160°; N4-C5-C6-F7 173°; C11-C13-P14-C15 167°; N4 on C5 axial; C6 on C5 equatorial; C12 on C11 equatorial; P14 on C13 equatorial; Br19 on C18 axial; C20 on C18 equatorial	19.9

## COCN[C@@H]1C[C@@H]2CCOC[C@H]2[C@@H](C(C)=O)S1

conformer	shape	ΔE (kJ/mol)
1	C1-O2-C3-N4 67°; O2-C3-N4-C5 78°; C3-N4-C5-C6 -165°; C12-C13-C14-C15 -150°; N4 on C5 equatorial; C8 on C7 equatorial; C11 on C12 equatorial; C14 on C13 axial; C6 on C7 equatorial; C13 on C12 equatorial	0.0
2	C1-O2-C3-N4 -176°; O2-C3-N4-C5 65°; C3-N4-C5-C6 -151°; C12-C13-C14-C15 -154°; N4 on C5 equatorial; C8 on C7 equatorial; C11 on C12 equatorial; C14 on C13 axial; C6 on C7 equatorial; C13 on C12 equatorial	3.2
3	C1-O2-C3-N4 69°; O2-C3-N4-C5 -162°; C3-N4-C5-C6 -152°; C12-C13-C14-C15 -150°; N4 on C5 equatorial; C8 on C7 equatorial; C11 on C12 equatorial; C14 on C13 axial; C6 on C7 equatorial; C13 on C12 equatorial	10.5
4	C1-O2-C3-N4 -179°; O2-C3-N4-C5 -54°; C3-N4-C5-C6 -60°; C12-C13-C14-C15 86°; N4 on C5 equatorial; C8 on C7 equatorial; C11 on C12 equatorial; C14 on C13 axial; C6 on C7 equatorial; C13 on C12 equatorial	23.0